# Isomers, computed (isolated molecules, 298.15 K)

## C13H12F3NO2 (±0.04 eV)

isomer: enthalpy above the lowest of these (eV)
- C[C@@H](CCC(=O)O)c1ccc(C(F)(F)F)c(C#N)c1: 0.000
- CC(C)c1ccc2c(OC(F)(F)F)c(O)ncc2c1: 0.163

## C13H11NO2 (±0.03 eV)

- Nc1ccc(-c2ccc(C(=O)O)cc2)cc1: 0.000
- O=C(O)Cc1ccc(-c2ccncc2)cc1: 0.418
- NC(=O)c1cccc(Oc2ccccc2)c1: 0.730
- COC(=O)c1ccc(-c2ccncc2)cc1: 0.775
- Cc1ccc(-c2ccc([N+](=O)[O-])cc2)cc1: 3.334
- O=[N+]([O-])c1ccccc1Cc1ccccc1: 3.630

## C15H16N4OS (±0.04 eV)

- O=C(N[C@@H]1CNc2ccccc2C1)c1nc2c(s1)CCN2: 0.000
- O=C(N[C@@H]1C[C@H]2SCC[C@H]2N1)c1ccnc2ccncc12: 0.014
- O=C(N[C@@H]1CCCCc2cncnc2S1)c1ccccn1: 0.059
- CC(=O)Nc1sncc1Cc1ccc(N(C)C)cc1C#N: 0.404
- CNc1ccc(NN)cc1OCc1cccc2cnsc12: 1.788
- c1cncc(CO[C@@H]2CCS[C@@H]3Cc4ncnnc4[C@H]23)c1: 1.905

## C9H12FNO2 (±0.01 eV)

- O[C@@H](CF)[C@@H](O)Cc1ccncc1: 0.000
- O[C@H](CF)[C@@H](O)Cc1ccncc1: 0.005